Isomers, computed (gas phase, 298.15 K)

C13H21N3O3 (±1.2 kJ/mol):

isomer	relative enthalpy (kJ/mol)
N[C@@H](CO[C@H]1COCC[C@@H]2CC[C@@H]21)n1ccc(O)n1	11
N[C@@H](CO[C@@H]1COCC[C@H]2CC[C@@H]21)n1ccc(O)n1	10
N[C@@H](CO[C@@H]1COCC[C@@H]2CC[C@@H]21)n1ccc(O)n1	6
N[C@@H](CO[C@@H]1COCC[C@H]2CC[C@H]21)n1ccc(O)n1	0

C18H22N4O (±1.4 kJ/mol):

isomer	relative enthalpy (kJ/mol)
O=C(N[C@@H]1CN[C@@H](CCc2cnc[nH]2)[C@H]2C[C@H]21)c1ccccc1	20
O=C(N[C@@H]1CN[C@@H](CCc2cnc[nH]2)[C@@H]2C[C@@H]21)c1ccccc1	10
O=C(N[C@@H]1CN[C@H](CCc2cnc[nH]2)[C@@H]2C[C@@H]21)c1ccccc1	0

C9H9NO3S2 (±3 kJ/mol):

isomer	relative enthalpy (kJ/mol)
O=CCSSCc1ccc([N+](=O)[O-])cc1	268
C[S@@](=O)[C@H]1C(=O)NC(=O)[C@@H]1c1cccs1	0

C12H26B2N4O5 (±1.4 kJ/mol):

isomer	relative enthalpy (kJ/mol)
C[C@@H]1C[C@@](CN)(B(O)O)NC[C@@]1(/C=N/[C@@H]1CCNCO1)B(O)O	20
C[C@@H]1C[C@@](CN)(B(O)O)NC[C@@]1(/C=N/[C@H]1CCNCO1)B(O)O	6
C[C@@H]1C[C@](CN)(B(O)O)NC[C@@]1(/C=N/[C@@H]1CCNCO1)B(O)O	0

C7H11F3N2O (±1 kJ/mol):

isomer	relative enthalpy (kJ/mol)
FC(F)(F)OC1N[C@@H]2CCC[C@H]2N1	52
FC(F)(F)O[C@H]1N[C@H]2CCC[C@H]2N1	0
FC(F)(F)O[C@@H]1N[C@H]2CCC[C@H]2N1	0

C8H10ClNO2S (±2 kJ/mol):

isomer	relative enthalpy (kJ/mol)
CSc1noc(C(=O)C(C)C)c1Cl	153
CS(=O)(=O)CNc1cccc(Cl)c1	25
Cc1cccc(S(=O)(=O)NCCl)c1	7
O=S(=O)(Cc1ccccc1)NCCl	0

C8H15NO4S (±3 kJ/mol):

isomer	relative enthalpy (kJ/mol)
NS(=O)(=O)C1(C(=O)O)CCCCCC1	19
NS(=O)(=O)[C@@H]1CCC[C@@H](C(=O)O)CC1	0

C11H13N3 (±1 kJ/mol):

isomer	relative enthalpy (kJ/mol)
CN(C)/C(=C/N)c1cccc(C#N)c1	1
CN(C)/C(=C\N)c1cccc(C#N)c1	0